Geometry (computed, isolated molecules, Å, at the energy minimum)

**CC(=O)Nc1cccc(/C=C/COC(C)=O)c1, C13H15NO3**

32
C13H15NO3
C -1.012 5.755 1.232
C -0.690 4.364 0.739
O 0.280 4.143 0.042
N -1.587 3.406 1.131
C -1.605 2.035 0.818
C -2.670 1.285 1.318
C -2.752 -0.073 1.044
C -1.779 -0.698 0.277
C -0.703 0.042 -0.218
C 0.371 -0.564 -1.015
C 0.569 -1.873 -1.208
C 1.681 -2.395 -2.050
O 2.638 -3.139 -1.263
C 2.270 -4.392 -0.946
C 3.327 -5.067 -0.124
O 1.225 -4.887 -1.285
C -0.623 1.412 0.049
H -1.318 6.358 0.379
H -1.798 5.781 1.983
H -0.106 6.192 1.641
H -2.346 3.721 1.708
H -3.435 1.765 1.916
H -3.586 -0.644 1.428
H -1.864 -1.752 0.060
H 1.065 0.136 -1.470
H -0.079 -2.615 -0.759
H 1.306 -3.048 -2.836
H 2.256 -1.582 -2.486
H 4.268 -5.076 -0.670
H 3.484 -4.506 0.795
H 3.015 -6.080 0.104
H 0.199 1.995 -0.333

Rotational constants (GHz): 1.061, 0.156, 0.143

**CC(=O)Nc1cccc(/C=C\COC(C)=O)c1, C13H15NO3**

32
C13H15NO3
C 2.019 3.700 -0.507
C 2.261 2.553 0.445
O 3.129 2.597 1.296
N 1.419 1.490 0.270
C 1.336 0.317 1.038
C 1.992 0.118 2.253
C 1.779 -1.076 2.939
C 0.914 -2.049 2.456
C 0.245 -1.844 1.246
C -0.714 -2.839 0.742
C -1.869 -2.600 0.103
C -2.481 -1.262 -0.165
O -2.498 -1.018 -1.596
C -1.965 0.118 -2.062
C -2.115 0.198 -3.552
O -1.436 0.963 -1.377
C 0.504 -0.680 0.533
H 1.595 4.529 0.058
H 2.976 4.023 -0.906
H 1.345 3.448 -1.323
H 0.717 1.574 -0.448
H 2.655 0.873 2.637
H 2.293 -1.237 3.876
H 0.745 -2.958 3.018
H -0.462 -3.875 0.939
H -2.458 -3.453 -0.214
H -3.526 -1.264 0.139
H -1.963 -0.451 0.334
H -1.568 1.056 -3.926
H -1.752 -0.717 -4.012
H -3.170 0.298 -3.800
H 0.052 -0.530 -0.435

Rotational constants (GHz): 0.552, 0.353, 0.222

**CC(=O)Nc1cccc(/C=C/CS(C)(=O)=O)c1, C12H15NO3S**

32
C12H15NO3S
C 4.554 -1.850 2.883
C 3.255 -1.462 2.218
O 2.235 -1.295 2.856
N 3.343 -1.302 0.859
C 2.342 -0.907 -0.045
C 2.719 -0.740 -1.378
C 1.779 -0.351 -2.322
C 0.460 -0.130 -1.955
C 0.071 -0.308 -0.624
C -1.312 -0.113 -0.175
C -2.384 0.019 -0.964
C -3.759 0.230 -0.432
S -4.425 1.822 -0.893
C -3.399 2.974 -0.034
O -4.208 1.997 -2.301
O -5.749 1.912 -0.353
C 1.018 -0.688 0.331
H 5.313 -2.194 2.184
H 4.347 -2.631 3.609
H 4.936 -0.984 3.422
H 4.247 -1.462 0.452
H 3.747 -0.907 -1.673
H 2.082 -0.215 -3.350
H -0.257 0.189 -2.697
H -1.455 -0.102 0.902
H -2.293 -0.006 -2.042
H -4.485 -0.463 -0.861
H -3.809 0.163 0.654
H -2.369 2.847 -0.354
H -3.768 3.957 -0.314
H -3.507 2.820 1.036
H 0.730 -0.821 1.361

Rotational constants (GHz): 0.985, 0.146, 0.133

**CC(=O)Nc1cccc(/C=C\CS(C)(=O)=O)c1, C12H15NO3S**

32
C12H15NO3S
C -0.735 -1.283 -4.033
C -0.613 -0.831 -2.599
O -0.056 0.210 -2.302
N -1.155 -1.692 -1.684
C -1.137 -1.606 -0.280
C -1.612 -2.711 0.430
C -1.647 -2.681 1.815
C -1.199 -1.561 2.504
C -0.702 -0.461 1.804
C -0.227 0.711 2.563
C 0.897 1.414 2.369
C 1.961 1.146 1.356
S 2.378 2.590 0.391
C 0.951 2.883 -0.601
O 2.524 3.689 1.305
O 3.466 2.229 -0.469
C -0.692 -0.478 0.407
H -1.007 -0.426 -4.642
H -1.463 -2.078 -4.176
H 0.241 -1.634 -4.365
H -1.569 -2.528 -2.057
H -1.960 -3.585 -0.105
H -2.023 -3.536 2.358
H -1.224 -1.541 3.585
H -0.843 0.995 3.408
H 1.106 2.240 3.036
H 2.912 0.928 1.848
H 1.734 0.337 0.666
H 0.808 2.055 -1.290
H 1.163 3.802 -1.143
H 0.092 3.022 0.050
H -0.367 0.382 -0.149

Rotational constants (GHz): 0.553, 0.293, 0.204

**CC(=O)OC/C=C/c1cccc(C(C)(C)C)c1, C15H20O2**

37
C15H20O2
C -1.163 -5.581 1.526
C -0.174 -4.752 0.762
O -0.207 -4.541 -0.424
O 0.768 -4.252 1.581
C 1.759 -3.415 0.942
C 1.224 -2.057 0.642
C 1.650 -0.962 1.281
C 1.190 0.412 1.051
C 1.506 1.397 1.985
C 1.057 2.701 1.804
C 0.300 3.029 0.690
C -0.022 2.064 -0.275
C -0.849 2.464 -1.493
C -0.117 3.566 -2.266
C -2.211 2.991 -1.026
C -1.088 1.291 -2.441
C 0.435 0.767 -0.075
H -1.820 -6.090 0.831
H -1.746 -4.929 2.174
H -0.644 -6.298 2.158
H 2.574 -3.364 1.658
H 2.092 -3.916 0.035
H 0.460 -2.002 -0.123
H 2.396 -1.079 2.062
H 2.095 1.139 2.855
H 1.298 3.461 2.534
H -0.038 4.049 0.567
H 0.034 4.454 -1.653
H 0.860 3.218 -2.602
H -0.698 3.857 -3.143
H -2.815 3.280 -1.887
H -2.102 3.864 -0.383
H -2.750 2.225 -0.469
H -1.635 0.484 -1.953
H -0.151 0.890 -2.826
H -1.680 1.630 -3.291
H 0.217 0.005 -0.809

Rotational constants (GHz): 0.776, 0.198, 0.172